Computed bond lengths and angles of COC(=C=O)COC(C)=O (isolated molecules, atoms numbered as in the SMILES, hydrogens last)

bond: length (Å)
- C1-O2: 1.427
- O2-C3: 1.385
- C3=C4: 1.327
- C4=O5: 1.160
- C3-C6: 1.482
- C6-O7: 1.450
- O7-C8: 1.347
- C8-C9: 1.498
- C8=O10: 1.205

angle: value (degrees)
- C1-O2-C3: 113.0
- O2-C3-C4: 117.3
- O2-C3-C6: 120.7
- C4-C3-C6: 121.9
- C3-C4-O5: 178.0
- C3-C6-O7: 113.3
- C6-O7-C8: 114.0
- O7-C8-C9: 111.3
- O7-C8-O10: 123.2
- C9-C8-O10: 125.5